Tautomeric equilibria, calculated (gas phase, 298.15 K, ±0.5 kcal/mol)

{"tautomer_a": "OC=C(O)C(O)c1ccccc1", "tautomer_b": "O=C(CO)C(O)c1ccccc1", "delta_h_a_to_b_kcal_per_mol": -9.3, "delta_g_a_to_b_kcal_per_mol": -9.4, "b_at_equilibrium": ">99"}
{"tautomer_a": "OCC(O)=C(O)c1ccccc1", "tautomer_b": "O=C(CO)C(O)c1ccccc1", "delta_h_a_to_b_kcal_per_mol": -10.6, "delta_g_a_to_b_kcal_per_mol": -10.9, "b_at_equilibrium": ">99"}
{"tautomer_a": "O=CC(O)C(O)c1ccccc1", "tautomer_b": "O=C(CO)C(O)c1ccccc1", "delta_h_a_to_b_kcal_per_mol": -2.1, "delta_g_a_to_b_kcal_per_mol": -2.7, "b_at_equilibrium": 99}
{"tautomer_a": "O=C(c1ccccc1)C(O)CO", "tautomer_b": "O=C(CO)C(O)c1ccccc1", "delta_h_a_to_b_kcal_per_mol": 2.3, "delta_g_a_to_b_kcal_per_mol": 1.7, "b_at_equilibrium": 5}